Bond lengths and angles, computed (gas phase, atoms numbered as in the SMILES, hydrogens last)

CC(C)[C@@H]1CCC[C@H]1NC(=O)NC(=O)c1[nH]ncc1Br

bond      length (Å)
C1-C2     1.525
C2-C3     1.525
C2-C4     1.531
C4-C5     1.551
C5-C6     1.535
C6-C7     1.522
C7-C8     1.526
C8-N9     1.449
N9-C10    1.339
C10=O11   1.215
C10-N12   1.422
N12-C13   1.357
C13=O14   1.226
C13-C15   1.475
C15:N16   1.352
N16:N17   1.331
N17:C18   1.332
C18:C19   1.403
C19-Br20  1.864
C8-C4     1.541
C19:C15   1.386

angle       value (degrees)
C1-C2-C3    109.6
C1-C2-C4    112.8
C3-C2-C4    110.5
C2-C4-C5    113.2
C2-C4-C8    114.1
C5-C4-C8    104.5
C4-C5-C6    106.0
C5-C6-C7    103.3
C6-C7-C8    101.8
C7-C8-N9    114.5
C7-C8-C4    105.3
N9-C8-C4    111.7
C8-N9-C10   120.9
N9-C10-O11  126.3

C#C[C@@H](O)/C=C/F

bond   length (Å)
C1#C2  1.205
C2-C3  1.470
C3-O4  1.422
C3-C5  1.502
C5=C6  1.324
C6-F7  1.340

angle     value (degrees)
C1-C2-C3  178.4
C2-C3-O4  111.4
C2-C3-C5  113.0
O4-C3-C5  110.6
C3-C5-C6  123.7
C5-C6-F7  121.2

CC(=O)Oc1cccc(C(=O)NCCl)c1

bond      length (Å)
C1-C2     1.497
C2=O3     1.199
C2-O4     1.365
O4-C5     1.389
C5:C6     1.385
C6:C7     1.392
C7:C8     1.387
C8:C9     1.394
C9-C10    1.493
C10=O11   1.215
C10-N12   1.372
N12-C13   1.414
C13-Cl14  1.808
C9:C15    1.392
C15:C5    1.387

angle       value (degrees)
C1-C2-O3    126.3
C1-C2-O4    109.7
O3-C2-O4    124.0
C2-O4-C5    118.9
O4-C5-C6    116.8
O4-C5-C15   121.7
C6-C5-C15   121.4
C5-C6-C7    119.3
C6-C7-C8    120.3
C7-C8-C9    119.8
C8-C9-C10   117.9
C8-C9-C15   120.4
C10-C9-C15  121.6
C9-C10-O11  122.3

CO[C@@H]1CCC[C@@H](CO)C1

bond    length (Å)
C1-O2   1.409
O2-C3   1.422
C3-C4   1.520
C4-C5   1.525
C5-C6   1.525
C6-C7   1.526
C7-C8   1.513
C8-O9   1.423
C7-C10  1.525
C10-C3  1.526

angle      value (degrees)
C1-O2-C3   113.6
O2-C3-C4   106.4
O2-C3-C10  112.2
C4-C3-C10  110.7
C3-C4-C5   111.4
C4-C5-C6   111.1
C5-C6-C7   111.1
C6-C7-C8   110.7
C6-C7-C10  110.2
C8-C7-C10  111.4
C7-C8-O9   108.6
C7-C10-C3  111.6

O=C(Nc1cccnc1)c1ccc(Br)nc1

bond      length (Å)
O1=C2     1.216
C2-N3     1.368
N3-C4     1.404
C4:C5     1.392
C5:C6     1.389
C6:C7     1.387
C7:N8     1.337
N8:C9     1.327
C2-C10    1.495
C10:C11   1.394
C11:C12   1.385
C12:C13   1.392
C13-Br14  1.889
C13:N15   1.319
N15:C16   1.336
C9:C4     1.398
C16:C10   1.392

angle       value (degrees)
O1-C2-N3    124.1
O1-C2-C10   121.4
N3-C2-C10   114.5
C2-N3-C4    127.6
N3-C4-C5    124.5
N3-C4-C9    117.1
C5-C4-C9    118.4
C4-C5-C6    117.5
C5-C6-C7    119.9
C6-C7-N8    122.9
C7-N8-C9    117.2
N8-C9-C4    124.1
C2-C10-C11  124.3
C2-C10-C16  117.7